Conformers of CO[C@H]1CC[C@@H]2CC[C@@H]2C1 (calculated, gas phase, atoms numbered as in the SMILES, hydrogens last, from a machine-learned potential, ±0.1 kcal/mol):

{"conformer": "1", "shape": "C1-O2-C3-C4 68°", "delta_e_kcal_per_mol": 0.00}
{"conformer": "2", "shape": "C1-O2-C3-C4 170°", "delta_e_kcal_per_mol": 0.03}
{"conformer": "3", "shape": "C1-O2-C3-C4 173°", "delta_e_kcal_per_mol": 2.05}
{"conformer": "4", "shape": "C1-O2-C3-C4 65°", "delta_e_kcal_per_mol": 2.29}
{"conformer": "5", "shape": "C1-O2-C3-C4 158°", "delta_e_kcal_per_mol": 2.34}